# Calculated conformers of CC(C)(C)c1cccc([C@H](C/C=N/O)c2nc(C(C)(C)C)cs2)c1 (gas phase, atoms numbered as in the SMILES, hydrogens last, machine-learned potential, ±0.4 kJ/mol)

| conformer | shape | ΔE (kJ/mol) |
| --- | --- | --- |
| 1 | C1-C2-C5-C6 -119°; C8-C9-C10-C11 71°; C9-C10-C11-C12 58°; C10-C11-C12-N13 110°; C12-N13-O14-H41 -179° | 0.0 |
| 2 | C1-C2-C5-C6 -121°; C8-C9-C10-C11 -143°; C9-C10-C11-C12 54°; C10-C11-C12-N13 -123°; C12-N13-O14-H41 -179° | 1.0 |
| 3 | C1-C2-C5-C6 -179°; C8-C9-C10-C11 35°; C9-C10-C11-C12 59°; C10-C11-C12-N13 -124°; C12-N13-O14-H41 -179° | 3.8 |
| 4 | C1-C2-C5-C6 -180°; C8-C9-C10-C11 20°; C9-C10-C11-C12 63°; C10-C11-C12-N13 -128°; C12-N13-O14-H41 -179° | 6.5 |
| 5 | C1-C2-C5-C6 0°; C8-C9-C10-C11 -160°; C9-C10-C11-C12 173°; C10-C11-C12-N13 -120°; C12-N13-O14-H41 -180° | 6.8 |